Spiral of single atoms of Al, Cl and H, Al8H16Cl4, calculated

Start (Å):
H -1.69 -0.14 0.02
H -1.33 -1.74 0.02
H 0.22 -2.64 0.02
Al 1.73 -2.26 -0.07
Al 3.13 -1.04 0.02
H 3.33 0.69 0.05
Cl 2.90 2.29 -0.06
H 1.63 3.52 0.00
H -0.02 4.20 -0.20
Cl -1.64 3.96 -0.05
Cl -3.24 3.27 -0.04
Al -4.32 2.02 0.09
Al -4.83 0.40 -0.05
H -4.96 -1.37 -0.04
H -4.43 -2.93 -0.04
Al -3.42 -4.37 -0.06
H -1.96 -5.36 -0.12
Cl -0.24 -5.79 0.01
H 1.49 -5.84 -0.01
Al 3.11 -5.30 -0.04
H 4.55 -4.38 -0.05
H 5.83 -3.03 -0.01
H 6.47 -1.47 0.08
Al 6.73 0.23 -0.04
Al 6.60 2.00 0.01
H 6.01 3.67 -0.05
H 4.89 5.01 0.03
H 3.91 6.34 -0.00

Relaxed: Al2H3, AlH2, 2 H2 (hydrogen), 4 AlH, 3 HCl (hydrogen chloride) and AlCl
Energy released: 39.3 eV, ±2%

Relaxed positions (Å):
H (-2.14, -2.04, 0.58); H (-1.48, -2.38, 0.66); H (0.75, -3.37, 0.50); Al (2.30, -3.37, 0.16); Al (3.50, -1.19, -0.46); H (3.26, 0.30, -0.93); Cl (1.60, 3.16, -0.61); H (0.77, 4.12, -0.44); H (1.72, 6.65, -0.13); Cl (0.45, 6.65, -0.08); Cl (-3.40, 5.54, -0.02); Al (-4.61, 3.85, 0.14); Al (-5.65, 1.77, -0.13); H (-6.88, 1.00, 0.49); H (-4.26, -3.32, -0.04); Al (-3.18, -4.54, 0.11); H (-0.97, -6.07, 0.16); Cl (0.15, -6.72, 0.15); H (3.17, -7.00, 0.30); Al (3.73, -5.53, 0.16); H (5.30, -5.41, 0.00); H (4.81, -1.80, -1.47); H (6.84, -3.01, -0.25); Al (6.01, -1.68, -0.23); Al (5.57, 0.45, 1.02); H (5.39, 1.77, 0.14); H (3.73, 5.71, -0.22); H (3.96, 6.41, -0.15)

Heated to 2200 K, 1.5 ps at each temperature: Al2H5, Al2HCl, AlH2, 2 H2 (hydrogen), 2 AlH and 3 other small pieces


Spring of single atoms of N, N24

Start (Å):
N (1.61, 1.20, 0.35); N (0.62, 1.92, 0.53); N (-0.78, 1.88, 0.88); N (-1.76, 1.10, 1.04); N (-2.04, -0.16, 1.50); N (-1.50, -1.28, 1.70); N (-0.37, -2.16, 1.93); N (0.85, -1.82, 2.27); N (1.86, -0.88, 2.61); N (2.03, 0.46, 2.74); N (1.43, 1.60, 2.95); N (0.25, 1.95, 3.43); N (-1.04, 1.86, 3.60); N (-1.98, 0.75, 3.97); N (-2.00, -0.58, 4.17); N (-1.32, -1.59, 4.46); N (0.09, -2.20, 4.59); N (1.27, -1.72, 4.96); N (1.97, -0.49, 5.26); N (1.86, 0.69, 5.63); N (1.04, 1.79, 5.89); N (-0.17, 2.02, 6.18); N (-1.35, 1.52, 6.36); N (-2.15, 0.38, 6.69)

Relaxed: N6, 2 N3 and 6 N2 (nitrogen)
Energy released: 883 kcal/mol, ±2%

Relaxed positions (Å):
N 3.57 2.64 -2.40
N 2.67 2.80 -1.80
N -0.47 3.59 -0.13
N -0.05 2.89 0.60
N -2.89 1.07 1.26
N -2.62 0.01 1.12
N -0.79 -2.34 2.94
N 0.22 -2.37 2.52
N 2.12 0.20 1.17
N 2.61 -0.05 0.23
N 1.41 2.51 3.66
N 0.57 1.69 3.55
N -0.26 0.87 3.44
N -3.68 -0.73 4.27
N -3.33 -1.66 4.90
N -2.97 -2.59 5.53
N 0.30 -3.45 6.33
N 0.32 -2.36 6.22
N 2.77 0.20 5.88
N 1.83 0.40 6.47
N 0.89 0.59 7.26
N -0.20 1.19 6.50
N -1.28 0.72 6.92
N -2.33 0.42 7.20

Heated to 2200 K, 1.5 ps at each temperature: 12 N2 (nitrogen)


Stick-man of single atoms of F and Li, Li9F9

Start (Å):
Li (1.04, 1.76, 0.03); Li (-1.10, 1.73, 0.03); Li (-1.99, -0.05, 0.07); Li (-1.05, -1.64, 0.11); Li (0.96, -1.73, 0.10); F (-0.01, -4.02, -0.01); F (-0.00, -6.01, -0.03); F (-0.01, -7.94, -0.05); Li (-4.67, -0.44, 0.05); Li (-3.08, -1.65, 0.11); Li (2.53, -3.96, 0.02); Li (4.60, -3.90, -0.05); F (-3.28, -13.39, 0.00); F (-2.34, -11.95, -0.12); F (-1.36, -10.28, -0.09); F (1.37, -10.29, -0.01); F (2.37, -11.78, -0.01); F (3.30, -13.43, -0.04)

Relaxed: Li9F9
Energy released: 4766 kJ/mol, ±2%


Tree of single atoms of S, S12

Start (Å):
S (-0.11, -0.05, -0.08); S (0.01, 2.13, -0.06); S (0.02, 4.18, 0.06); S (-0.11, 6.27, -0.01); S (-0.11, 8.35, 0.01); S (0.04, 10.45, 0.05); S (-4.34, 4.45, 0.12); S (-2.26, 3.63, 0.03); S (2.36, 3.72, 0.05); S (4.52, 4.45, 0.15); S (-2.99, 8.20, 0.00); S (2.96, 8.10, 0.07)

Relaxed: S6 and 2 S3
Energy released: 13.1 eV, ±2%

Heated to 2200 K, 1.5 ps at each temperature: S5, S3 and 2 S2